**Isomers (computed, isolated molecules, 298.15 K)**

C3H7NSi (±0.2 kcal/mol):

isomer: relative enthalpy (kcal/mol)
NCC#C[SiH3]: 0.0
N[C@H]1C=C1[SiH3]: 19.5

C10H14N6O3S2 (±0.9 kcal/mol):

COCN(C(=O)Nc1nsc(C)n1)c1snnc1CCO: 11.1
Cc1nc(COc2nc(SCNCN)oc2C(N)=O)ns1: 0.0
O=C(N[C@H]1CCCOC1)N[C@]1(C(=O)Nc2nnsn2)CS1: 8.9

C18H31NO3 (±0.3 kcal/mol):

CC(=O)[C@H]1CCCC[C@H](CCC[C@H]2CCNC[C@@H]2C(C)=O)O1: 0.5
CC(=O)[C@H]1CCCC[C@H](CCC[C@@H]2CCNC[C@@H]2C(C)=O)O1: 4.2
CC(=O)[C@H]1CCCC[C@@H](CCC[C@H]2CCNC[C@H]2C(C)=O)O1: 0.0